A distorted molecule, computed positions (Å) and forces (eV/Å, ±0.009). Atoms in the order of the SMILES, hydrogens last

**O=C(O)/N=C/C=C/O**

Energy above the relaxed shape: 0.849 eV

13
positions, forces
O 2.167 -0.099 2.021 -0.630 -1.723 -0.003
C 1.852 0.882 1.407 0.251 -2.119 0.929
O 2.554 1.933 1.701 -2.516 5.777 -4.209
N 0.824 0.998 0.427 0.376 0.588 0.145
C 0.193 -0.100 0.210 -0.022 0.011 -0.017
C -0.876 -0.180 -0.745 0.047 0.052 0.016
C -1.505 -1.351 -0.933 -0.029 -0.041 -0.005
O -2.517 -1.584 -1.783 0.034 -0.001 0.031
H 2.041 2.681 0.984 2.457 -2.568 3.093
H 0.467 -1.002 0.760 0.042 0.006 0.036
H -1.148 0.712 -1.294 -0.003 -0.001 0.003
H -1.231 -2.242 -0.384 -0.002 0.007 -0.007
H -2.737 -0.773 -2.252 -0.005 0.012 -0.011